Electron affinities of radicals (computed, isolated molecules, 298.15 K, from a machine-learned potential, ±2 kJ/mol)

radical,anion,electron affinity (kJ/mol)
[CH2]C(=O)OCC(O)CF,[CH2-]C(=O)OCC(O)CF,229
CC(=O)OCC([O])CF,CC(=O)OCC([O-])CF,248
COC[N]c1cccc(C(=O)O)c1,COC[N-]c1cccc(C(=O)O)c1,211
COCNc1cccc(C([O])=O)c1,COCNc1cccc(C(=O)[O-])c1,344